Conformers (computed, gas phase, atoms numbered as in the SMILES, hydrogens last, machine-learned potential, ±0.4 kJ/mol)

CC(C)(C)c1ccncc1Cc1ccccc1

conformer	shape	relative energy (kJ/mol)
1	C1-C2-C5-C6 -111°; C9-C10-C11-C12 -84°; C10-C11-C12-C13 -177°	0.0
2	C1-C2-C5-C6 -113°; C9-C10-C11-C12 -74°; C10-C11-C12-C13 162°	0.7
3	C1-C2-C5-C6 -116°; C9-C10-C11-C12 -64°; C10-C11-C12-C13 144°	1.7
4	C1-C2-C5-C6 -150°; C9-C10-C11-C12 -105°; C10-C11-C12-C13 36°	3.6
5	C1-C2-C5-C6 4°; C9-C10-C11-C12 43°; C10-C11-C12-C13 -118°	3.7

CC[C@]1(OC)CNCC[C@@H]1C

conformer	shape	relative energy (kJ/mol)
1	C1-C2-C3-O4 46°; C2-C3-O4-C5 65°; C2 on C3 equatorial; O4 on C3 axial; C11 on C10 axial	0.0
2	C1-C2-C3-O4 92°; C2-C3-O4-C5 -53°; C2 on C3 axial; O4 on C3 equatorial; C11 on C10 equatorial	4.8
3	C1-C2-C3-O4 67°; C2-C3-O4-C5 -171°; C2 on C3 axial; O4 on C3 equatorial; C11 on C10 equatorial	5.3
4	C1-C2-C3-O4 54°; C2-C3-O4-C5 57°; C2 on C3 axial; O4 on C3 equatorial; C11 on C10 equatorial	9.7
5	C1-C2-C3-O4 46°; C2-C3-O4-C5 66°; C2 on C3 equatorial; O4 on C3 axial; C11 on C10 axial	12.8

C#CCCNC(=O)CCC#N

conformer	shape	relative energy (kJ/mol)
1	C2-C3-C4-N5 -59°; C3-C4-N5-C6 -80°; C4-N5-C6-O7 -10°; N5-C6-C8-C9 165°; C6-C8-C9-C10 178°	0.0
2	C2-C3-C4-N5 -60°; C3-C4-N5-C6 -81°; C4-N5-C6-O7 -9°; N5-C6-C8-C9 160°; C6-C8-C9-C10 178°	0.0
3	C2-C3-C4-N5 60°; C3-C4-N5-C6 98°; C4-N5-C6-O7 8°; N5-C6-C8-C9 138°; C6-C8-C9-C10 -67°	1.0
4	C2-C3-C4-N5 -61°; C3-C4-N5-C6 -80°; C4-N5-C6-O7 -6°; N5-C6-C8-C9 140°; C6-C8-C9-C10 -71°	1.5
5	C2-C3-C4-N5 -56°; C3-C4-N5-C6 -70°; C4-N5-C6-O7 -8°; N5-C6-C8-C9 -73°; C6-C8-C9-C10 76°	2.6

CN(C)[C@H](OC(=O)O)C(=O)c1c[nH]nn1

conformer	shape	relative energy (kJ/mol)
1	C1-N2-C4-O5 54°; N2-C4-O5-C6 174°; C4-O5-C6-O7 -2°; O5-C6-O8-H23 -180°; N2-C4-C9-O10 94°	0.0
2	C1-N2-C4-O5 71°; N2-C4-O5-C6 175°; C4-O5-C6-O7 -2°; O5-C6-O8-H23 180°; N2-C4-C9-O10 85°	11.0
3	C1-N2-C4-O5 61°; N2-C4-O5-C6 160°; C4-O5-C6-O7 -8°; O5-C6-O8-H23 -180°; N2-C4-C9-O10 126°	11.1
4	C1-N2-C4-O5 -161°; N2-C4-O5-C6 179°; C4-O5-C6-O7 1°; O5-C6-O8-H23 -179°; N2-C4-C9-O10 -81°	17.5
5	C1-N2-C4-O5 -66°; N2-C4-O5-C6 -92°; C4-O5-C6-O7 0°; O5-C6-O8-H23 3°; N2-C4-C9-O10 -6°	17.9

CO[C@H](O[C@H]1SC[C@H](NN)C[C@@H]1S(N)(=O)=O)c1nncnc1Br

conformer	shape	relative energy (kJ/mol)
1	C1-O2-C3-O4 -77°; O2-C3-O4-C5 140°; C3-O4-C5-S6 68°; C7-C8-N9-N10 70°; C8-N9-N10-H33 87°; O4 on C5 equatorial; N9 on C8 equatorial; S13 on C12 equatorial; hydrogen bond N14-H···O4 2.12 Å	0.0
2	C1-O2-C3-O4 -170°; O2-C3-O4-C5 72°; C3-O4-C5-S6 96°; C7-C8-N9-N10 58°; C8-N9-N10-H33 147°; O4 on C5 equatorial; N9 on C8 equatorial; S13 on C12 equatorial; hydrogen bond N14-H···O2 2.05 Å	10.1
3	C1-O2-C3-O4 -109°; O2-C3-O4-C5 90°; C3-O4-C5-S6 97°; C7-C8-N9-N10 75°; C8-N9-N10-H33 -155°; hydrogen bond N9-H···O16 2.30 Å; hydrogen bond N14-H···O2 2.08 Å	17.4
4	C1-O2-C3-O4 55°; O2-C3-O4-C5 86°; C3-O4-C5-S6 -48°; C7-C8-N9-N10 171°; C8-N9-N10-H33 151°; O4 on C5 equatorial; N9 on C8 equatorial; S13 on C12 equatorial; hydrogen bond N14-H···N18 2.25 Å	23.1
5	C1-O2-C3-O4 -165°; O2-C3-O4-C5 154°; C3-O4-C5-S6 76°; C7-C8-N9-N10 165°; C8-N9-N10-H33 109°; O4 on C5 axial; N9 on C8 axial; S13 on C12 axial; hydrogen bond N10-H···O16 2.17 Å	25.0

CO[C@H](O[C@H]1SC[C@@H](NN)C[C@H]1S(N)(=O)=O)c1nncnc1Br

conformer	shape	relative energy (kJ/mol)
1	C1-O2-C3-O4 -70°; O2-C3-O4-C5 -61°; C3-O4-C5-S6 94°; C7-C8-N9-N10 -75°; C8-N9-N10-H33 88°; O4 on C5 axial; N9 on C8 equatorial; S13 on C12 equatorial; hydrogen bond N14-H···N18 2.19 Å	0.0
2	C1-O2-C3-O4 -68°; O2-C3-O4-C5 148°; C3-O4-C5-S6 79°; C7-C8-N9-N10 -51°; C8-N9-N10-H33 105°; hydrogen bond N9-H···O4 2.28 Å	11.7
3	C1-O2-C3-O4 56°; O2-C3-O4-C5 51°; C3-O4-C5-S6 57°; C7-C8-N9-N10 69°; C8-N9-N10-H33 -152°; O4 on C5 axial; N9 on C8 equatorial; S13 on C12 equatorial	13.4
4	C1-O2-C3-O4 -68°; O2-C3-O4-C5 -53°; C3-O4-C5-S6 134°; C7-C8-N9-N10 -164°; C8-N9-N10-H33 132°; O4 on C5 equatorial; N9 on C8 axial; S13 on C12 axial; hydrogen bond N10-H···O16 2.15 Å	16.0
5	C1-O2-C3-O4 -65°; O2-C3-O4-C5 168°; C3-O4-C5-S6 99°; C7-C8-N9-N10 -164°; C8-N9-N10-H33 130°; O4 on C5 equatorial; N9 on C8 axial; S13 on C12 axial; hydrogen bond N10-H···O16 2.14 Å	18.4